# Enthalpies of isomers, calculated (gas phase, 298.15 K)

## C11H17N5O4S (±0.9 kcal/mol)

isomer,ΔH relative to the lowest isomer listed (kcal/mol)
CCOc1nnc(C(=O)O[C@@H]2CN[C@@H](C(N)=O)[C@@H]2NC)s1,0.0
CS(=O)(=O)[C@@H]1C[C@@H]2CCC[C@@H]2N[C@H]1C(=O)Oc1nn[nH]n1,22.2
CS(=O)(=O)[C@@H]1NC[C@@H]2CCN(C(=O)Cc3nnon3)C[C@H]21,45.8
CC(=O)N[C@@](CN)(S[C@H]1CCCOC1)C(=O)c1nnon1,52.5

## C11H24N2Si (±0.2 kcal/mol)

isomer,ΔH relative to the lowest isomer listed (kcal/mol)
C[Si](C)(C)N1CN[C@@H]2CCCC[C@H]2C1,0.0
C[Si](C)(C)N1CN[C@@H]2CCCC[C@@H]2C1,4.8

## C3H2ClN3OS (±0.4 kcal/mol)

isomer,ΔH relative to the lowest isomer listed (kcal/mol)
NC(=O)c1nsc(Cl)n1,0.0
O/N=C\c1nc(Cl)ns1,46.2
O/N=C/c1nnsc1Cl,72.6

## C15H24N2O4S2 (±0.3 kcal/mol)

isomer,ΔH relative to the lowest isomer listed (kcal/mol)
Cn1ccc(S(=O)(=O)[C@@H]2CC[C@]3(N)CCC[C@@H]3[C@H]2S(C)(=O)=O)c1,0.0
Cn1ccc(S(=O)(=O)[C@@H]2CC[C@@]3(N)CCC[C@H]3[C@@H]2S(C)(=O)=O)c1,3.2
Cn1ccc(S(=O)(=O)[C@@H]2CC[C@@]3(N)CCC[C@@H]3[C@H]2S(C)(=O)=O)c1,3.5
Cn1ccc(S(=O)(=O)[C@@H]2CC[C@]3(N)CCC[C@@H]3[C@@H]2S(C)(=O)=O)c1,4.6

## C6H11BCl2O2S (±0.2 kcal/mol)

isomer,ΔH relative to the lowest isomer listed (kcal/mol)
C[C@@H]1SC[C@@H](Cl)C[C@@]1(Cl)B(O)O,0.0
C[C@@H]1SC[C@@H](Cl)C[C@]1(Cl)B(O)O,0.5
C[C@@H]1SC[C@H](Cl)C[C@]1(Cl)B(O)O,3.2
C[C@@H]1SC[C@H](Cl)C[C@@]1(Cl)B(O)O,5.8

## C8H9F3O2 (±0.2 kcal/mol)

isomer,ΔH relative to the lowest isomer listed (kcal/mol)
CC(=O)[C@@H]1C[C@H]1/C=C\OC(F)(F)F,0.0
CC(=O)[C@@H]1C[C@@H]1/C=C\OC(F)(F)F,0.3
CC(=O)[C@@H]1C[C@H]1/C=C/OC(F)(F)F,1.0
CC(=O)[C@@H]1C[C@@H]1/C=C/OC(F)(F)F,1.3

## C11H13NO2 (±0.2 kcal/mol)

isomer,ΔH relative to the lowest isomer listed (kcal/mol)
CC#C[C@@H]1C(=O)NC(=O)[C@H]1C1CCC1,0.0
CC#C[C@@H]1C(=O)NC(=O)[C@@H]1C1CCC1,0.5

## C7H14N2 (±0.19 kcal/mol)

isomer,ΔH relative to the lowest isomer listed (kcal/mol)
CC(C)/N=C/C=C/CN,0.0
CC(C)/N=C/C=C\CN,2.4
CC(C)/N=C\C=C\CN,3.8
CC(C)/N=C\C=C/CN,6.3